Isomers of C14H14O2, calculated (isolated molecules, 298.15 K, from a machine-learned potential, ±0.3 kcal/mol):

isomer: ΔH relative to the lowest isomer listed (kcal/mol)
Cc1ccc(/C=C/OCc2ccco2)cc1: 0.5
Cc1ccc(/C=C\OCc2ccco2)cc1: 0.0